# Isomers (computed, gas phase, 298.15 K)

## C12H15BrN6O3 (±0.3 kcal/mol)

| isomer | enthalpy above the lowest of these (kcal/mol) |
| --- | --- |
| NCc1c(Br)cccc1[C@@H](CO)[C@H](/N=C/c1nnon1)NO | 0.0 |
| NCc1c(Br)cccc1[C@@H](CO)[C@@H](/N=C/c1nnon1)NO | 1.6 |
| NCc1c(Br)cccc1[C@@H](CO)[C@@H](/N=C\c1nnon1)NO | 3.3 |
| NCc1c(Br)cccc1[C@@H](CO)[C@H](/N=C\c1nnon1)NO | 4.0 |

## C2H6ClOPS (±0.3 kcal/mol)

| isomer | enthalpy above the lowest of these (kcal/mol) |
| --- | --- |
| C[S@@](=O)C[P@@H]Cl | 0.0 |
| C[S@@](=O)[P@H]CCl | 12.1 |

## C12H18O2 (±0.2 kcal/mol)

| isomer | enthalpy above the lowest of these (kcal/mol) |
| --- | --- |
| C#C[C@@]1(C(C)(C)C)[C@@H](C=O)C[C@H]1OC | 0.0 |
| C#C[C@]1(C(C)(C)C)[C@@H](OC)C[C@@H]1C=O | 0.6 |
| C#C[C@@]1(C(C)(C)C)[C@@H](OC)C[C@@H]1C=O | 2.6 |
| C#C[C@@]1(C(C)(C)C)[C@H](C=O)C[C@@H]1OC | 3.3 |

## C4H9BClNO3 (±0.5 kcal/mol)

| isomer | enthalpy above the lowest of these (kcal/mol) |
| --- | --- |
| NC(=O)CC[C@@H](Cl)B(O)O | 0.0 |
| CO/C(CB(O)O)=N/CCl | 27.2 |
| CO/C(CCl)=N/CB(O)O | 33.2 |

## C12H16N2 (±0.6 kcal/mol)

| isomer | enthalpy above the lowest of these (kcal/mol) |
| --- | --- |
| CC(C)[C@@H](N)Cc1ccc(C#N)cc1 | 0.0 |
| CCC[C@@](N)(C#N)c1ccc(C)cc1 | 0.2 |
| CC(C)(C)/C=C/C=N/c1ccncc1 | 18.6 |
| N=C(CC1CCC1)c1ccc(N)cc1 | 18.8 |
| CN(C)/C=C/C=C/c1ccc(N)cc1 | 23.6 |
| C=C[C@@H](N)N/C=C\Cc1ccccc1 | 28.0 |
| C=C[C@@H](N)C[C@@H](C=C)c1ccncc1 | 31.8 |
| C=C[C@@H](N/C=C\CN)c1ccccc1 | 33.3 |
| C=CCCN(C)/C=C/c1ccncc1 | 34.7 |
| C=CC/C=C/N(C)Cc1ccncc1 | 39.5 |
| CN(/C=C/c1ccncc1)CC1CC1 | 40.4 |
| CN(C)CC=C=Cc1ccc(N)cc1 | 43.6 |

## C9H9F3 (±0.5 kcal/mol)

| isomer | enthalpy above the lowest of these (kcal/mol) |
| --- | --- |
| CCc1cccc(C(F)(F)F)c1 | 0.0 |
| FCCc1cccc(C(F)F)c1 | 14.3 |
| C#C[C@@H]1C=CCC[C@H]1C(F)(F)F | 50.2 |

## C9H10O2S (±0.2 kcal/mol)

| isomer | enthalpy above the lowest of these (kcal/mol) |
| --- | --- |
| O=C(O)[C@@H]1CC[C@H]1c1cccs1 | 0.0 |
| O=C(O)[C@@H]1CC[C@@H]1c1cccs1 | 0.6 |

## C9H6O2 (±0.5 kcal/mol)

| isomer | enthalpy above the lowest of these (kcal/mol) |
| --- | --- |
| O=c1ccoc2ccccc12 | 0.0 |
| O=Cc1ccc2ccoc2c1 | 4.9 |
| O=Cc1cc2ccccc2o1 | 6.1 |
| C#Cc1ccc(C(=O)O)cc1 | 16.7 |
| C#Cc1cccc(C(=O)O)c1 | 16.9 |
| C#Cc1ccccc1C(=O)O | 20.8 |
| C#Cc1cc(O)cc(C=O)c1 | 36.6 |
| CC#CC1=CC(=O)C=CC1=O | 49.6 |
| C#CCC1=CC(=O)C=CC1=O | 53.0 |
| O=CC#COc1ccccc1 | 61.4 |